A distorted molecule: calculated positions (Å) and forces (eV/Å, ±0.009); atoms in the order of the SMILES, hydrogens last

Fc1cc([SiH3])on1

Energy above the relaxed shape: 0.948 eV

{"atoms": ["F", "C", "C", "C", "Si", "O", "N", "H", "H", "H", "H"],
 "positions": [[0.502, -1.215, 3.045], [0.264, -1.017, 1.845], [0.304, 0.326, 1.137], [0.004, -0.079, -0.211], [-0.194, 0.913, -1.748], [-0.484, -1.389, -0.249], [-0.268, -1.978, 1.133], [0.792, 1.136, 1.516], [-1.621, 0.926, -2.152], [0.656, 0.327, -2.758], [0.278, 2.258, -1.401]],
 "forces": [[1.038, -0.542, 3.897], [-2.346, 2.417, -5.764], [-0.676, -5.949, -2.797], [-0.852, -0.272, 3.459], [-0.334, 0.405, -0.049], [1.696, 0.998, 2.721], [0.095, 0.803, -1.575], [0.945, 2.194, 0.625], [0.232, -0.008, 0.009], [0.219, -0.179, -0.492], [-0.016, 0.13, -0.035]]}